Conformers, computed (gas phase, atoms numbered as in the SMILES, hydrogens last, ±0.1 kcal/mol)

OC[C@H](Oc1ccccc1)c1ccccc1:

| conformer | shape | ΔE (kcal/mol) |
| --- | --- | --- |
| 1 | H17-O1-C2-C3 54°; O1-C2-C3-O4 -61°; C2-C3-O4-C5 166°; C3-O4-C5-C6 4°; C2-C3-C11-C12 90° | 0.00 |
| 2 | H17-O1-C2-C3 -57°; O1-C2-C3-O4 58°; C2-C3-O4-C5 165°; C3-O4-C5-C6 -177°; C2-C3-C11-C12 -87° | 1.67 |
| 3 | H17-O1-C2-C3 -171°; O1-C2-C3-O4 -170°; C2-C3-O4-C5 165°; C3-O4-C5-C6 -176°; C2-C3-C11-C12 -88° | 3.06 |
| 4 | H17-O1-C2-C3 165°; O1-C2-C3-O4 -70°; C2-C3-O4-C5 164°; C3-O4-C5-C6 -173°; C2-C3-C11-C12 -87° | 3.11 |

OC[C@H](c1ccccc1)C(F)(F)F:

| conformer | shape | ΔE (kcal/mol) |
| --- | --- | --- |
| 1 | H14-O1-C2-C3 62°; O1-C2-C3-C4 -60°; C2-C3-C4-C5 122°; C2-C3-C10-F11 -59° | 0.00 |
| 2 | H14-O1-C2-C3 -64°; O1-C2-C3-C4 -161°; C2-C3-C4-C5 -53°; C2-C3-C10-F11 -57° | 0.63 |
| 3 | H14-O1-C2-C3 70°; O1-C2-C3-C4 61°; C2-C3-C4-C5 -63°; C2-C3-C10-F11 62° | 1.64 |
| 4 | H14-O1-C2-C3 -177°; O1-C2-C3-C4 -168°; C2-C3-C4-C5 -60°; C2-C3-C10-F11 52° | 2.52 |
| 5 | H14-O1-C2-C3 180°; O1-C2-C3-C4 65°; C2-C3-C4-C5 116°; C2-C3-C10-F11 -168° | 2.68 |

OC[C@H](c1ccccc1)C1CCC1:

| conformer | shape | ΔE (kcal/mol) |
| --- | --- | --- |
| 1 | H14-O1-C2-C3 56°; O1-C2-C3-C4 -60°; C2-C3-C4-C5 -62°; C2-C3-C10-C11 -173° | 0.00 |
| 2 | H14-O1-C2-C3 56°; O1-C2-C3-C4 -57°; C2-C3-C4-C5 -42°; C2-C3-C10-C11 176° | 1.23 |
| 3 | H14-O1-C2-C3 -61°; O1-C2-C3-C4 -171°; C2-C3-C4-C5 -67°; C2-C3-C10-C11 -73° | 1.50 |
| 4 | H14-O1-C2-C3 57°; O1-C2-C3-C4 -61°; C2-C3-C4-C5 -62°; C2-C3-C10-C11 -60° | 2.12 |